# Electron affinities of radicals, computed (gas phase, 298.15 K, machine-learned potential, ±0.5 kcal/mol)

radical: anion, electron affinity (kcal/mol)
- C#CCNC(=S)[N]C: C#CCNC(=S)[N-]C, 67.9
- [O]CNC(=O)NCO: O=C(NC[O-])NCO, 69.7
- C#CC[N]C(=S)NC: C#CC[N-]C(=S)NC, 70.1
- O=C([N]CO)NCO: O=C([N-]CO)NCO, 70.4
- [O]CNC(=O)NCF: O=C(NC[O-])NCF, 71.6
- O=C([N]CO)NCF: O=C([N-]CO)NCF, 71.9
- O=C([N]CF)NCO: O=C([N-]CF)NCO, 72.5
- C#CCNC(=S)[N]Cl: C#CCNC(=S)[N-]Cl, 72.8
- O=C([N]F)NB(O)O: O=C([N-]F)NB(O)O, 76.3
- C#CC[N]C(=S)NCF: C#CC[N-]C(=S)NCF, 76.6
- C#CCNC(=S)[N]CF: C#CCNC(=S)[N-]CF, 76.9
- C#CC[N]C(=S)NCl: C#CC[N-]C(=S)NCl, 80.7
- [C]#CCNC(=S)NCl: [C-]#CCNC(=S)NCl, 86.4
- [C]#CCNC(=S)NC: [C-]#CCNC(=S)NC, 87.7
- [C]#CCNC(=S)NCF: [C-]#CCNC(=S)NCF, 89.7
- O=C([N]B(O)O)NF: O=C([N-]B(O)O)NF, 90.4
- [O]B(O)NC(=O)NF: O=C(NF)NB([O-])O, 96.0